**Calculated bond lengths and angles of O=C(O[C@H]1C[C@@H]2NCCCC[C@@H]21)c1ccno1 (gas phase, atoms numbered as in the SMILES, hydrogens last)**

bond: length (Å)
O1=C2: 1.206
C2-O3: 1.330
O3-C4: 1.442
C4-C5: 1.531
C5-C6: 1.543
C6-N7: 1.446
N7-C8: 1.464
C8-C9: 1.523
C9-C10: 1.525
C10-C11: 1.529
C11-C12: 1.517
C2-C13: 1.477
C13:C14: 1.357
C14:C15: 1.416
C15:N16: 1.310
N16:O17: 1.385
C12-C4: 1.541
O17:C13: 1.343
C12-C6: 1.556
C4-H18: 1.088
C5-H19: 1.087
C5-H20: 1.088
C6-H21: 1.097
N7-H22: 1.011
C8-H23: 1.090
C8-H24: 1.100
C9-H25: 1.092
C9-H26: 1.093
C10-H27: 1.091
C10-H28: 1.095
C11-H29: 1.092
C11-H30: 1.093
C12-H31: 1.090
C14-H32: 1.073
C15-H33: 1.077

angle: value (degrees)
O1-C2-O3: 125.6
O1-C2-C13: 122.1
O3-C2-C13: 112.3
C2-O3-C4: 114.3
O3-C4-C5: 109.1
O3-C4-C12: 112.9
C5-C4-C12: 90.4
C4-C5-C6: 89.6
C5-C6-N7: 115.0
C5-C6-C12: 89.4
N7-C6-C12: 115.9
C6-N7-C8: 113.4
N7-C8-C9: 111.7
C8-C9-C10: 115.4